Computed enthalpies of isomers (gas phase, 298.15 K):

C9H15NO2 (±0.9 kJ/mol):

isomer,relative enthalpy (kJ/mol)
CC(=O)N/C=C\C(=O)CC(C)C,0.0
CC(=O)N/C=C/C(=O)CC(C)C,23.9

C13H17NO3 (±3 kJ/mol):

isomer,relative enthalpy (kJ/mol)
Cc1ccc(C[C@H](C)OC(=O)CC(N)=O)cc1,0.0
CC(=O)C[C@H](CO)C(=O)NCc1ccccc1,75.3
CO/C(CCc1ccccc1)=N/CCC(=O)O,103.9
CO/C(Cc1ccc(C)cc1)=N/COC(C)=O,133.0
CO/C(CCc1ccccc1)=N/COC(C)=O,140.9
COc1ccc(CN(C=O)CCC(C)=O)cc1,151.1
COC(=O)C/C(=N\Cc1ccc(C)cc1)OC,159.2
CO/C(Cc1ccc(OC)cc1)=N/CC(C)=O,222.0
COc1ccc(CC(=O)O/N=C/C(C)C)cc1,294.7
CO/C(Cc1ccc(OC)cc1)=N/C[C@H]1CO1,345.4
CO/C(C[C@H]1CO1)=N/Cc1ccc(OC)cc1,348.5
CC(C)[C@H](CC=O)Cc1ccc([N+](=O)[O-])cc1,386.1

C8H18N2O (±0.9 kJ/mol):

isomer,relative enthalpy (kJ/mol)
CN(C)[C@H]1CCC[C@@H](CN)O1,0.0
CN(C)[C@H]1CCC[C@H](CN)O1,12.9